# Isomers (computed, isolated molecules, 298.15 K)

## C7H10O5 (±0.2 kcal/mol)

isomer: enthalpy above the lowest of these (kcal/mol)
- O=C(O)CCC(=O)/C=C(\O)CO: 0.0
- O=C(O)CCC(=O)/C=C(/O)CO: 6.2

## C7H9NO4 (±0.2 kcal/mol)

- NC(=O)[C@H](O)/C=C\C(=O)[C@@H]1CO1: 0.0
- NC(=O)[C@H](O)/C=C\C(=O)[C@H]1CO1: 0.6
- NC(=O)[C@H](O)/C=C/C(=O)[C@H]1CO1: 3.3
- NC(=O)[C@H](O)/C=C/C(=O)[C@@H]1CO1: 3.4

## C5H12B2O4S (±0.2 kcal/mol)

- OB(O)[C@H]1CCSC[C@@H]1B(O)O: 0.6
- OB(O)[C@@H]1CCSC[C@@H]1B(O)O: 0.0

## C11H20O2 (±0.6 kcal/mol)

- CC(C)(C)[C@H](O)CC(=O)CC1CC1: 0.8
- CC(C)[C@H](O)CC(=O)CC1CCC1: 0.0